Relaxed molecules: computed positions (Å); atoms in the order of the SMILES, hydrogens last

## CC(C)CC(=O)/N=C/CO

Bonds of each atom but hydrogen, with their lengths:
C1: C2 1.52, H11 1.09, H12 1.09, H13 1.10
C2: C1 1.52, C3 1.52, C4 1.52, H14 1.10
C3: C2 1.52, H15 1.08, H16 1.09, H17 1.09
C4: C2 1.52, C5 1.50, H18 1.09, H19 1.09
C5: C4 1.50, O6 1.20, N7 1.42
O6: C5 1.20
N7: C5 1.42, C8 1.28
C8: N7 1.28, C9 1.49, H20 1.09
C9: C8 1.49, O10 1.40, H21 1.09, H22 1.10
O10: C9 1.40, H23 0.97

Angles: C1–C2–C3 111°, C1–C2–C4 110°, C3–C2–C4 111°, C2–C4–C5 114°, C4–C5–O6 125°, C4–C5–N7 113°, O6–C5–N7 122°, C5–N7–C8 116°, N7–C8–C9 120°, C8–C9–O10 113°

23
CC(C)CC(=O)/N=C/CO
C 2.45 0.52 -2.11
C 1.91 0.04 -0.77
C 2.34 0.98 0.35
C 0.40 -0.08 -0.83
C -0.21 -0.80 0.34
O 0.40 -1.45 1.15
N -1.63 -0.70 0.37
C -2.16 -0.51 1.52
C -3.64 -0.44 1.65
O -4.30 -0.63 0.43
H 3.54 0.61 -2.09
H 2.04 1.50 -2.36
H 2.19 -0.17 -2.92
H 2.32 -0.96 -0.56
H 1.98 0.64 1.31
H 1.96 1.98 0.16
H 3.43 1.04 0.40
H 0.08 -0.63 -1.72
H -0.07 0.90 -0.92
H -1.56 -0.40 2.42
H -3.90 0.53 2.08
H -3.95 -1.21 2.37
H -3.61 -0.74 -0.24

## CS(=O)(=O)[C@H]1C[C@H]1OC(F)(F)F

Bonds of each atom but hydrogen, with their lengths:
C1: S2 1.76, H13 1.09, H14 1.08, H15 1.10
S2: C1 1.76, O3 1.43, O4 1.43, C5 1.77
O3: S2 1.43
O4: S2 1.43
C5: S2 1.77, C6 1.52, C7 1.50, H16 1.07
C6: C5 1.52, C7 1.49, H17 1.08, H18 1.08
C7: C5 1.50, C6 1.49, O8 1.40, H19 1.08
O8: C7 1.40, C9 1.35
C9: O8 1.35, F10 1.31, F11 1.34, F12 1.33
F10: C9 1.31
F11: C9 1.34
F12: C9 1.33

Angles: C1–S2–O3 108°, C1–S2–O4 108°, C1–S2–C5 104°, O3–S2–O4 121°, O3–S2–C5 109°, O4–S2–C5 106°, S2–C5–C6 116°, S2–C5–C7 122°, C6–C5–C7 59°, C5–C6–C7 60°, C5–C7–C6 61°, C5–C7–O8 117°, C6–C7–O8 120°, C7–O8–C9 115°, O8–C9–F10 108°, O8–C9–F11 112°, O8–C9–F12 112°, F10–C9–F11 109°, F10–C9–F12 109°, F11–C9–F12 107°

19
CS(=O)(=O)[C@H]1C[C@H]1OC(F)(F)F
C 0.17 2.43 0.22
S -0.11 1.19 1.44
O -1.48 0.79 1.37
O 0.45 1.65 2.67
C 0.91 -0.16 0.91
C 0.26 -1.53 0.92
C 0.65 -0.89 -0.37
O -0.34 -0.36 -1.21
C -1.00 -1.26 -1.97
F -1.78 -0.60 -2.79
F -0.16 -2.01 -2.69
F -1.74 -2.09 -1.24
H -0.19 2.07 -0.74
H -0.39 3.30 0.54
H 1.24 2.66 0.18
H 1.93 -0.04 1.22
H -0.79 -1.52 1.16
H 0.85 -2.36 1.28
H 1.51 -1.26 -0.90

## CC(C)(C)[C@H]1CC1=O

Bonds of each atom but hydrogen, with their lengths:
C1: C2 1.53, H9 1.09, H10 1.09, H11 1.09
C2: C1 1.53, C3 1.53, C4 1.52, C5 1.52
C3: C2 1.53, H12 1.09, H13 1.09, H14 1.09
C4: C2 1.52, H15 1.09, H16 1.09, H17 1.09
C5: C2 1.52, C6 1.57, C7 1.46, H18 1.09
C6: C5 1.57, C7 1.48, H19 1.08, H20 1.08
C7: C5 1.46, C6 1.48, O8 1.20
O8: C7 1.20

Angles: C1–C2–C3 110°, C1–C2–C4 109°, C1–C2–C5 108°, C3–C2–C4 109°, C3–C2–C5 109°, C4–C2–C5 112°, C2–C5–C6 122°, C2–C5–C7 123°, C6–C5–C7 58°, C5–C6–C7 57°, C5–C7–C6 65°, C5–C7–O8 148°, C6–C7–O8 147°

20
CC(C)(C)[C@H]1CC1=O
C -1.32 0.97 0.92
C -0.47 -0.05 0.16
C -0.78 -1.46 0.66
C -0.78 0.04 -1.33
C 0.99 0.26 0.45
C 2.16 -0.30 -0.44
C 1.80 1.13 -0.40
O 1.99 2.23 -0.84
H -2.38 0.78 0.75
H -1.09 1.98 0.58
H -1.13 0.91 1.99
H -0.57 -1.55 1.73
H -0.17 -2.20 0.14
H -1.83 -1.71 0.50
H -0.22 -0.69 -1.91
H -0.56 1.03 -1.72
H -1.84 -0.16 -1.50
H 1.23 0.27 1.51
H 3.05 -0.63 0.08
H 1.91 -0.85 -1.33

## CC(=O)NC/N=C/[Si](C)(C)C

Bonds of each atom but hydrogen, with their lengths:
C1: C2 1.50, H12 1.09, H13 1.09, H14 1.09
C2: C1 1.50, O3 1.21, N4 1.37
O3: C2 1.21
N4: C2 1.37, C5 1.43, H15 1.00
C5: N4 1.43, N6 1.46, H16 1.10, H17 1.10
N6: C5 1.46, C7 1.28
C7: N6 1.28, Si8 1.89, H18 1.10
Si8: C7 1.89, C9 1.85, C10 1.86, C11 1.87
C9: Si8 1.85, H19 1.09, H20 1.10, H21 1.09
C10: Si8 1.86, H22 1.09, H23 1.09, H24 1.10
C11: Si8 1.87, H25 1.09, H26 1.10, H27 1.09

Angles: C1–C2–O3 122°, C1–C2–N4 116°, O3–C2–N4 122°, C2–N4–C5 120°, N4–C5–N6 111°, C5–N6–C7 116°, N6–C7–Si8 121°, C7–Si8–C9 108°, C7–Si8–C10 107°, C7–Si8–C11 108°, C9–Si8–C10 110°, C9–Si8–C11 111°, C10–Si8–C11 111°

27
CC(=O)NC/N=C/[Si](C)(C)C
C -0.79 -3.60 -2.10
C 0.12 -2.43 -1.86
O 1.05 -2.48 -1.08
N -0.14 -1.31 -2.60
C 0.56 -0.09 -2.32
N -0.01 0.57 -1.15
C 0.74 0.65 -0.12
Si 0.10 1.40 1.49
C 1.38 2.58 2.13
C -0.14 0.00 2.69
C -1.51 2.27 1.13
H -0.19 -4.44 -2.46
H -1.23 -3.90 -1.15
H -1.58 -3.39 -2.82
H -1.02 -1.25 -3.07
H 0.45 0.58 -3.18
H 1.62 -0.33 -2.17
H 1.76 0.24 -0.18
H 1.56 3.40 1.43
H 2.34 2.08 2.30
H 1.07 3.02 3.08
H 0.79 -0.54 2.86
H -0.87 -0.72 2.32
H -0.49 0.37 3.66
H -1.37 3.08 0.42
H -1.94 2.68 2.05
H -2.23 1.57 0.70

## C=C/N=C/C=C/[C@H]1CO1

Bonds of each atom but hydrogen, with their lengths:
C1: C2 1.34, H10 1.08, H11 1.08
C2: C1 1.34, N3 1.39, H12 1.09
N3: C2 1.39, C4 1.29
C4: N3 1.29, C5 1.44, H13 1.09
C5: C4 1.44, C6 1.34, H14 1.09
C6: C5 1.34, C7 1.46, H15 1.08
C7: C6 1.46, C8 1.47, O9 1.43, H16 1.09
C8: C7 1.47, O9 1.42, H17 1.08, H18 1.08
O9: C7 1.43, C8 1.42

Angles: C1–C2–N3 121°, C2–N3–C4 116°, N3–C4–C5 121°, C4–C5–C6 122°, C5–C6–C7 124°, C6–C7–C8 121°, C6–C7–O9 116°, C8–C7–O9 59°, C7–C8–O9 60°, C7–O9–C8 62°

18
C=C/N=C/C=C/[C@H]1CO1
C 0.15 -1.76 4.13
C 0.49 -1.59 2.85
N -0.21 -0.71 2.03
C 0.20 -0.61 0.81
C -0.46 0.26 -0.13
C -0.05 0.39 -1.40
C -0.68 1.28 -2.37
C 0.10 1.91 -3.44
O -0.74 0.80 -3.72
H -0.69 -1.21 4.54
H 0.69 -2.44 4.77
H 1.34 -2.13 2.42
H 1.05 -1.19 0.45
H -1.32 0.82 0.24
H 0.80 -0.18 -1.76
H -1.59 1.78 -2.05
H 1.16 1.71 -3.50
H -0.24 2.85 -3.86

## C=CC[C@H]1CC[C@@H]1C=O

Bonds of each atom but hydrogen, with their lengths:
C1: C2 1.33, H10 1.08, H11 1.08
C2: C1 1.33, C3 1.49, H12 1.09
C3: C2 1.49, C4 1.52, H13 1.09, H14 1.09
C4: C3 1.52, C5 1.55, C7 1.56, H15 1.08
C5: C4 1.55, C6 1.54, H16 1.09, H17 1.09
C6: C5 1.54, C7 1.54, H18 1.09, H19 1.09
C7: C4 1.56, C6 1.54, C8 1.50, H20 1.09
C8: C7 1.50, O9 1.21, H21 1.11
O9: C8 1.21

Angles: C1–C2–C3 124°, C2–C3–C4 112°, C3–C4–C5 119°, C3–C4–C7 118°, C5–C4–C7 88°, C4–C5–C6 89°, C5–C6–C7 89°, C4–C7–C6 89°, C4–C7–C8 116°, C6–C7–C8 119°, C7–C8–O9 124°

21
C=CC[C@H]1CC[C@@H]1C=O
C -2.81 0.12 -0.99
C -1.76 0.93 -0.88
C -0.96 1.11 0.37
C 0.47 0.61 0.21
C 1.38 0.55 1.46
C 1.92 -0.81 0.97
C 0.69 -0.93 0.05
C 0.88 -1.42 -1.35
O 1.96 -1.64 -1.85
H -3.34 0.01 -1.93
H -3.17 -0.44 -0.14
H -1.42 1.48 -1.76
H -1.44 0.58 1.19
H -0.93 2.17 0.64
H 0.97 1.13 -0.60
H 2.09 1.37 1.60
H 0.78 0.44 2.36
H 2.07 -1.59 1.71
H 2.82 -0.70 0.37
H -0.14 -1.46 0.52
H -0.05 -1.53 -1.94

## OCC[C@H](CO)Cc1ccncc1

Bonds of each atom but hydrogen, with their lengths:
O1: C2 1.42, H14 0.97
C2: O1 1.42, C3 1.52, H15 1.10, H16 1.09
C3: C2 1.52, C4 1.54, H17 1.09, H18 1.09
C4: C3 1.54, C5 1.51, C7 1.53, H19 1.09
C5: C4 1.51, O6 1.43, H20 1.09, H21 1.10
O6: C5 1.43, H22 0.96
C7: C4 1.53, C8 1.51, H23 1.09, H24 1.09
C8: C7 1.51, C9 1.39, C13 1.39
C9: C8 1.39, C10 1.39, H25 1.09
C10: C9 1.39, N11 1.33, H26 1.08
N11: C10 1.33, C12 1.33
C12: N11 1.33, C13 1.40, H27 1.08
C13: C8 1.39, C12 1.40, H28 1.09

Angles: O1–C2–C3 113°, C2–C3–C4 115°, C3–C4–C5 113°, C3–C4–C7 109°, C5–C4–C7 112°, C4–C5–O6 109°, C4–C7–C8 113°, C7–C8–C9 122°, C7–C8–C13 122°, C9–C8–C13 117°, C8–C9–C10 120°, C9–C10–N11 123°, C10–N11–C12 117°, N11–C12–C13 124°, C8–C13–C12 119°

28
OCC[C@H](CO)Cc1ccncc1
O 1.19 0.63 3.68
C 1.59 1.52 2.65
C 1.81 0.83 1.31
C 0.53 0.58 0.49
C -0.59 -0.02 1.31
O -0.12 -1.23 1.91
C 0.88 -0.29 -0.72
C -0.28 -0.49 -1.66
C -0.76 0.54 -2.46
C -1.86 0.33 -3.28
N -2.51 -0.83 -3.35
C -2.06 -1.82 -2.58
C -0.96 -1.70 -1.73
H 0.85 -0.18 3.27
H 0.85 2.32 2.54
H 2.52 1.98 2.98
H 2.32 -0.12 1.49
H 2.48 1.44 0.70
H 0.16 1.54 0.14
H -1.45 -0.24 0.67
H -0.91 0.68 2.09
H -0.86 -1.69 2.31
H 1.70 0.18 -1.26
H 1.23 -1.26 -0.37
H -0.27 1.51 -2.46
H -2.23 1.12 -3.91
H -2.59 -2.76 -2.65
H -0.65 -2.55 -1.13

## O=C[C@H](NCl)C(=O)O

Bonds of each atom but hydrogen, with their lengths:
O1: C2 1.20
C2: O1 1.20, C3 1.53, H9 1.09
C3: C2 1.53, N4 1.44, C6 1.53, H10 1.09
N4: C3 1.44, Cl5 1.74, H11 1.01
Cl5: N4 1.74
C6: C3 1.53, O7 1.20, O8 1.33
O7: C6 1.20
O8: C6 1.33, H12 0.97

Angles: O1–C2–C3 121°, C2–C3–N4 110°, C2–C3–C6 108°, N4–C3–C6 112°, C3–N4–Cl5 112°, C3–C6–O7 121°, C3–C6–O8 114°, O7–C6–O8 124°

12
O=C[C@H](NCl)C(=O)O
O 0.95 -2.08 0.53
C 1.21 -0.92 0.34
C 0.12 0.15 0.35
N -1.18 -0.48 0.32
Cl -2.30 0.31 1.39
C 0.35 1.07 -0.85
O 1.34 1.74 -0.94
O -0.62 1.04 -1.76
H 2.22 -0.56 0.15
H 0.29 0.75 1.25
H -1.09 -1.43 0.66
H -1.29 0.41 -1.44